**Calculated bonds broken and formed (gas phase, 298.15 K, bond dissociation enthalpies in kJ/mol, ±2 kJ/mol)**

CC(S)CN(C)C + hydrogen, [H][H] → CC(C)S + dimethylamine, CNC
Broken: C-N in CC(S)CN(C)C 333, H-H in hydrogen, [H][H] 435
Formed: C-H in CC(C)S 421, N-H in dimethylamine, CNC 393
ΔH = 768 - 814 = -46 kJ/mol

CC(S)CS(C)(=O)=O + ammonia, N → CC(N)CS(C)(=O)=O + hydrogen sulfide, S
Broken: C-S in CC(S)CS(C)(=O)=O 297, N-H in ammonia, N 449
Formed: C-N in CC(N)CS(C)(=O)=O 356, S-H in hydrogen sulfide, S 380
ΔH = 746 - 736 = 10 kJ/mol

CCC(C)CC1CC1 + water, O → CCC(C)CO + cyclopropane, C1CC1
Broken: C-C in CCC(C)CC1CC1 410, O-H in water, O 496
Formed: C-O in CCC(C)CO 394, C-H in cyclopropane, C1CC1 455
ΔH = 906 - 849 = 57 kJ/mol

CCC(C)CNC(C)=O + hydrogen sulfide, S → methanethiol, CS + CCCCNC(C)=O
Broken: C-C in CCC(C)CNC(C)=O 373, S-H in hydrogen sulfide, S 380
Formed: C-S in methanethiol, CS 311, C-H in CCCCNC(C)=O 417
ΔH = 753 - 728 = 25 kJ/mol

CCCC(C)C(=O)OC + hydrogen peroxide, OO → COC(=O)O + CCCC(C)O
Broken: C-C in CCCC(C)C(=O)OC 387, O-O in hydrogen peroxide, OO 210
Formed: C-O in COC(=O)O 468, C-O in CCCC(C)O 399
ΔH = 597 - 867 = -270 kJ/mol